## Vibrations (calculated, isolated molecules, harmonic)

### CC(C)[C@H]1C[C@H](C(=O)Nc2ccncc2)[C@@H](C)CS1, C15H22N2OS

Frequencies (harmonic, cm-1): 2, 26, 44, 58, 66, 101, 107, 163, 179, 209, 221, 228, 241, 244, 248, 261, 293, 342, 356, 363, 390, 398, 420, 431, 460, 538, 545, 566, 576, 622, 669, 683, 702, 744, 746, 799, 811, 828, 845, 873, 879, 908, 919, 933, 944, 974, 977, 985, 997, 1005, 1008, 1012, 1045, 1067, 1087, 1093, 1115, 1126, 1155, 1168, 1184, 1195, 1219, 1232, 1238, 1254, 1270, 1280, 1294, 1313, 1324, 1341, 1359, 1363, 1372, 1378, 1392, 1403, 1409, 1415, 1426, 1441, 1474, 1490, 1493, 1500, 1505, 1512, 1517, 1519, 1527, 1549, 1636, 1643, 1756, 3006, 3010, 3025, 3030, 3033, 3035, 3036, 3052, 3065, 3089, 3099, 3106, 3108, 3112, 3120, 3120, 3122, 3167, 3175, 3185, 3264, 3634
Zero-point energy: 221.0 kcal/mol
Entropy at 298.15 K (vibrations below 60 cm^-1 counted as 60): 587.0 J/(mol K)
Rotational constants (GHz): 0.561, 0.204, 0.169

### CC(C)[C@H]1C[C@@H](C(=O)Nc2ccncc2)[C@@H](C)CS1, C15H22N2OS

Frequencies (harmonic, cm-1): 20, 32, 45, 62, 66, 76, 123, 153, 171, 196, 202, 210, 222, 242, 251, 255, 274, 325, 346, 356, 382, 390, 425, 451, 488, 520, 541, 546, 583, 620, 670, 677, 692, 746, 750, 794, 816, 828, 849, 864, 879, 888, 931, 937, 968, 972, 976, 989, 1006, 1007, 1012, 1028, 1071, 1081, 1088, 1106, 1113, 1115, 1122, 1159, 1186, 1217, 1225, 1236, 1243, 1254, 1276, 1278, 1294, 1311, 1320, 1346, 1353, 1360, 1374, 1376, 1381, 1409, 1414, 1424, 1428, 1440, 1466, 1484, 1493, 1498, 1499, 1511, 1514, 1517, 1526, 1548, 1636, 1643, 1764, 2989, 2994, 3000, 3010, 3030, 3034, 3037, 3039, 3043, 3097, 3109, 3111, 3113, 3115, 3116, 3124, 3133, 3168, 3176, 3185, 3262, 3627
Zero-point energy: 220.8 kcal/mol
Entropy at 298.15 K (vibrations below 60 cm^-1 counted as 60): 592.9 J/(mol K)
Rotational constants (GHz): 0.919, 0.140, 0.132

### CC(C)[C@H]1C[C@H](C(=O)O)[C@H](C(F)(F)F)[C@H]([N+](=O)[O-])N1C(N)=O, C11H16F3N3O5

Frequencies (harmonic, cm-1): 49, 55, 59, 70, 77, 89, 102, 120, 136, 142, 157, 167, 197, 220, 231, 242, 252, 293, 297, 324, 344, 349, 369, 395, 402, 413, 418, 470, 487, 523, 545, 566, 572, 576, 589, 628, 646, 673, 686, 715, 767, 781, 781, 833, 850, 860, 891, 927, 931, 948, 973, 986, 1010, 1038, 1080, 1108, 1133, 1149, 1152, 1161, 1179, 1193, 1204, 1222, 1246, 1289, 1298, 1308, 1318, 1333, 1345, 1351, 1365, 1376, 1383, 1395, 1396, 1405, 1409, 1411, 1425, 1428, 1436, 1497, 1499, 1513, 1520, 1528, 1633, 1641, 1767, 1818, 3018, 3031, 3038, 3058, 3075, 3095, 3097, 3098, 3108, 3126, 3127, 3150, 3152, 3603, 3724, 3774
Zero-point energy: 185.0 kcal/mol
Entropy at 298.15 K (vibrations below 60 cm^-1 counted as 60): 626.9 J/(mol K)
Rotational constants (GHz): 0.389, 0.259, 0.220

### CC(C)[C@H]1C[C@H](C(=O)O)[C@@H](C(F)(F)F)[C@H]([N+](=O)[O-])N1C(N)=O, C11H16F3N3O5

Frequencies (harmonic, cm-1): 33, 42, 52, 64, 68, 73, 77, 93, 104, 128, 135, 148, 170, 208, 217, 246, 256, 262, 273, 298, 310, 348, 375, 384, 390, 425, 460, 500, 510, 540, 547, 559, 568, 591, 617, 624, 639, 666, 698, 712, 756, 786, 798, 821, 867, 881, 912, 926, 939, 972, 981, 1012, 1024, 1089, 1095, 1107, 1117, 1152, 1157, 1165, 1190, 1200, 1204, 1215, 1242, 1259, 1275, 1291, 1303, 1332, 1345, 1352, 1363, 1371, 1379, 1394, 1395, 1411, 1412, 1427, 1432, 1440, 1475, 1491, 1495, 1502, 1513, 1520, 1611, 1642, 1775, 1819, 3009, 3029, 3031, 3064, 3091, 3092, 3103, 3110, 3118, 3121, 3125, 3129, 3144, 3554, 3694, 3759
Zero-point energy: 184.7 kcal/mol
Entropy at 298.15 K (vibrations below 60 cm^-1 counted as 60): 643.2 J/(mol K)
Rotational constants (GHz): 0.371, 0.255, 0.203